Conformers (computed, gas phase, atoms numbered as in the SMILES, hydrogens last, machine-learned potential, ±0.1 kcal/mol)

O=[N+]([O-])C/C=C/c1ccccc1:

conformer: shape, relative energy (kcal/mol)
1: O1-N2-C4-C5 -62°; N2-C4-C5-C6 -117°; C5-C6-C7-C8 -173°, 0.00
2: O1-N2-C4-C5 -94°; N2-C4-C5-C6 -2°; C5-C6-C7-C8 -15°, 1.43

CS(=O)(=O)/C=C(/F)C1CC1:

1: C1-S2-C5-C6 104°; C5-C6-C8-C9 145°, 0.00
2: C1-S2-C5-C6 147°; C5-C6-C8-C9 115°, 4.22

CS(=O)(=O)/C=C(\F)C1CC1:

1: C1-S2-C5-C6 64°; C5-C6-C8-C9 -17°, 0.00
2: C1-S2-C5-C6 -60°; C5-C6-C8-C9 -90°, 0.34
3: C1-S2-C5-C6 -62°; C5-C6-C8-C9 -35°, 1.04
4: C1-S2-C5-C6 180°; C5-C6-C8-C9 35°, 4.34